Geometry, computed (gas phase, Å, at the energy minimum):

25
C10H13NO
H -1.6095 -1.4947 -1.9776
H 0.6879 -2.1389 -1.4351
C 0.7274 0.6447 -0.8726
H 2.4195 0.7184 1.9647
C 0.1228 -1.6623 -0.6318
N -2.5264 2.0449 0.4475
H -0.1682 -2.4335 0.0786
H -0.5485 0.0450 1.5078
H 1.8576 -1.6991 2.3602
H -1.7968 -0.6792 -0.4289
H 0.4570 -1.2063 3.4147
O 1.3586 1.6721 -0.8751
H -0.8024 2.4642 -2.1557
H -0.0684 0.1886 -2.7723
C -2.0363 1.8739 -0.5855
H 1.0250 1.2194 3.0209
H -2.1700 1.4451 -2.6193
C 0.9652 -0.5633 0.0225
C -0.4800 0.3738 -1.7753
C 1.0978 -0.9635 2.5814
C -1.3935 1.5942 -1.8703
C 1.4368 0.4853 2.3465
C 0.4973 -0.2226 1.4207
C -1.0840 -0.9156 -1.2210
H 2.0312 -0.7906 0.0551
SMILES: N#CC[C@@H]1CC[C@H](C2CC2)C1=O

27
C8H8F2N6O2S
H -3.1491 1.2194 -1.5819
S -1.9370 -0.6330 -0.9272
N 0.5334 2.9471 0.0661
C 1.0274 1.6851 0.0466
H 1.9077 -2.0480 -3.4130
C 1.2935 -1.7751 -2.5733
C 0.7428 -1.3841 -0.4741
N 0.0605 -1.3502 -2.6322
N 0.9053 -1.4223 0.9064
O -1.9636 -0.4048 0.4921
H -0.8656 1.7704 2.5366
H 1.7148 1.3583 -0.7124
N -0.2676 1.9067 1.7385
N -0.2674 3.0706 1.0919
H 0.9318 -1.6262 3.3494
F 1.8520 0.1335 3.5985
F -0.3140 -0.0974 3.6901
C 0.5111 0.9909 1.1193
C 0.7247 -0.3697 1.6062
C -2.1224 0.9066 -1.7606
H 2.6403 -2.1635 -0.9654
H -1.9515 0.7370 -2.8201
O -2.8445 -1.5661 -1.5144
N 1.7465 -1.8345 -1.2864
C -0.3020 -1.1052 -1.3278
H -1.4213 1.6302 -1.3525
C 0.8142 -0.5760 3.0997
SMILES: CS(=O)(=O)c1nc[nH]c1/N=C(\c1cnn[nH]1)C(F)F

25
C6H13N3O3
H 2.2113 -0.3828 1.1986
N 0.1261 -1.6734 1.9188
C -0.9635 -0.2700 0.2843
H 0.0268 -0.9799 2.6564
O 1.3672 -2.3209 2.2552
H -0.5245 -0.0630 -1.7973
O -3.2320 -0.7013 -0.0365
H 1.4614 3.1584 -1.8476
H -1.9835 -1.9099 0.8368
H 2.4578 1.5301 -0.1418
H 0.6202 -1.6726 -0.0775
H -3.5500 -0.9418 -0.9086
C 0.6500 2.4150 -1.9659
H -1.6852 1.1091 -1.1987
C 0.3750 1.5765 -0.7476
H 1.1183 -3.2464 2.2897
H 1.9526 0.1819 -1.1727
H -1.2972 0.3625 1.1182
C 0.3461 -0.9357 0.6889
C 1.6444 0.8316 -0.3394
N 1.3704 0.0820 0.8787
O 0.0663 2.3145 -3.0172
C -0.7605 0.5900 -0.9535
H 0.1384 2.2695 0.0682
N -1.9359 -1.3233 0.0106
SMILES: O=C[C@@H]1CN[C@@H](NO)[C@H](NO)C1

25
C6H13N3O3
C 1.2997 -0.4380 0.8669
H -0.0935 0.8491 1.8750
H 2.0629 -0.3470 0.0877
H 1.1017 3.0159 1.4315
N 0.4905 -1.1726 -1.8418
H -1.5919 0.3423 -1.5832
H 0.5046 1.4014 -1.0588
H -3.7571 1.0428 0.4240
C -0.4102 -1.2177 -0.6836
N -2.2504 -0.0943 0.3246
C -1.1481 0.1193 -0.6101
H -1.1357 -2.0270 -0.8006
C 1.5627 2.0139 1.3471
H 0.6928 -2.3714 0.5430
H -0.7588 2.1681 -0.0897
H 1.8010 -0.7215 1.7901
O -2.8331 1.1816 0.6392
H -0.0829 -1.0294 -2.6683
O 2.7527 1.8734 1.4975
C -0.1902 1.2500 -0.2301
C 0.6054 0.9009 1.0308
N 0.2863 -1.4467 0.5598
O 0.9928 -2.5086 -2.0133
H 1.9428 -2.3763 -2.0390
H -1.8442 -0.4081 1.2012
SMILES: O=C[C@@H]1CN[C@H](NO)[C@@H](NO)C1

24
C7H14N2O
H 0.0997 1.1249 1.4255
C -1.8733 1.5968 0.6156
H -2.8328 1.0872 0.5253
C 1.3885 -0.9546 -1.2408
N 0.0709 -1.4904 1.9298
C -1.2031 1.7720 -0.7656
H -1.8298 1.8794 -1.6473
H -0.1271 -2.2522 2.5635
C -0.5123 0.4210 -0.5329
H 3.1524 0.0333 -2.0506
C -1.0919 -0.6163 1.8134
H 0.2765 -1.9050 1.0261
H 3.4549 -1.2935 -0.9137
C 2.8161 -0.9485 -1.7246
H -1.1164 -0.4070 -0.9041
O 0.7862 -1.9967 -1.0250
H 2.9055 -1.6554 -2.5448
H -1.3866 -0.2962 2.8151
H -0.4757 2.5849 -0.7386
H 1.3924 1.0797 -1.1574
N 0.8190 0.2617 -1.0551
H -1.9942 2.4804 1.2362
C -0.7526 0.6006 0.9878
H -1.9664 -1.1063 1.3621
SMILES: CC(=O)N[C@@H]1CC[C@H]1CN

45
C15H25NO2SSi
C -1.1150 0.8126 -0.8710
C -2.4124 -1.9838 -0.3536
H 2.8965 0.3712 2.9792
H 1.1901 0.6066 -4.8097
O -1.1043 -1.6131 -0.6780
C -1.0694 -0.5183 -1.5854
H 2.5348 1.9916 1.1325
H -0.1282 2.2308 0.3612
C 1.0017 1.1222 -3.9007
C 0.5360 2.4478 -1.6330
H 0.7018 -2.5742 0.8044
H -0.2873 3.1469 -1.7877
H 2.3485 -2.1889 1.3231
H -0.1446 -0.6073 -2.1463
H 1.5915 1.5240 3.2650
H 3.3545 0.5632 0.5297
O -2.2966 2.5455 -0.1083
H -3.2312 2.7645 -0.1025
H 4.0616 2.5861 -0.6814
H 3.2086 1.5211 -1.8051
Si 0.8189 -0.2863 1.7217
H 1.5605 -0.0520 4.0458
C 0.1420 1.5357 -0.4339
C 1.2530 0.5968 0.0705
C -0.9667 -0.0744 2.2379
H -4.1601 -2.8989 -1.3826
C 3.0988 2.1282 -0.9050
C 1.8201 0.4665 3.1202
C -3.0940 -2.9820 -1.2379
H -3.0133 -1.1963 0.0852
H -3.2877 -3.5672 0.9191
H -1.0497 -0.3296 3.2967
H -1.6814 -3.9799 0.1535
H -1.9108 -0.5775 -2.2778
H -1.6433 -0.7193 1.6848
N -2.2946 1.3012 -0.7625
H -1.3051 0.9571 2.1226
C -2.5769 -3.3780 0.1301
H 1.4141 -0.1856 -0.6797
C 2.6011 1.3160 0.2783
C 0.7735 1.7167 -2.8760
C 1.2918 -2.0862 1.5791
H -2.5296 -3.3349 -2.0876
S 1.9733 3.4908 -1.2575
H 1.1293 -2.6096 2.5230
SMILES: C#C[C@@H]1SCC[C@@H]([Si](C)(C)C)[C@@H]1/C(COC1CC1)=N\O